Isomers (computed, isolated molecules, 298.15 K)

C17H18N2O (±0.3 kcal/mol):

isomer: ΔH relative to the lowest isomer listed (kcal/mol)
C#C[C@]1(C#Cc2ncncc2C)C[C@H]2CC[C@H]2CCO1: 0.0
C#C[C@]1(C#Cc2ncncc2C)C[C@@H]2CC[C@H]2CCO1: 1.0
C#C[C@]1(C#Cc2ncncc2C)C[C@H]2CC[C@@H]2CCO1: 1.2
C#C[C@]1(C#Cc2ncncc2C)C[C@@H]2CC[C@@H]2CCO1: 1.3

C5H6OS (±0.3 kcal/mol):

SC1C=COC=C1: 0.0
O=CC1=C[C@H](S)C1: 13.1
CC(=O)[C@H]1C=C1S: 27.1

C11H18F2NPS (±0.3 kcal/mol):

C=C[C@H]1C[C@]2(P(C)C)C[C@H](C(F)F)N[C@@H]2S1: 0.0
C=C[C@H]1C[C@]2(P(C)C)C[C@@H](C(F)F)N[C@@H]2S1: 0.3
C=C[C@H]1C[C@]2(P(C)C)C[C@H](C(F)F)N[C@H]2S1: 16.5
C=C[C@H]1C[C@]2(P(C)C)C[C@@H](C(F)F)N[C@H]2S1: 18.2

C12H16 (±0.2 kcal/mol):

C#CC[C@H]1CCC=C[C@@H]1C1CC1: 0.0
C#CC[C@H]1CCC=C[C@H]1C1CC1: 1.1

C8H14O4S2 (±0.2 kcal/mol):

CS(=O)(=O)[C@H]1C[C@@H]1S(=O)(=O)C1CCC1: 0.0
CS(=O)(=O)[C@H]1C[C@H]1S(=O)(=O)C1CCC1: 5.1

C10H7N5O (±0.3 kcal/mol):

C(=N\c1ncon1)/c1cccc2[nH]cnc12: 0.0
C(=N/c1ncon1)/c1cccc2[nH]cnc12: 6.4

C12H12F2 (±0.2 kcal/mol):

FC/C=C/[C@H]1C[C@@H]1c1ccc(F)cc1: 0.0
FC/C=C/[C@H]1C[C@H]1c1ccc(F)cc1: 0.0
FC/C=C\[C@H]1C[C@@H]1c1ccc(F)cc1: 1.5
FC/C=C\[C@H]1C[C@H]1c1ccc(F)cc1: 1.8

C14H13N3O4 (±0.9 kcal/mol):

CC(=O)Nc1cccc(C(=O)O)c1NC(=O)c1ccc[nH]1: 0.0
O=C(O)c1ccc(C(=O)NCOCc2ccnnc2)cc1: 51.4
NC(=O)CCc1cc([N+](=O)[O-])c2ccc(C(N)=O)cc2c1: 66.5
Oc1nnc(CCOCOc2cccc3cccnc23)o1: 71.9
C#Cc1ccc(C(=O)CN)cc1Oc1nc(CO)oc1N: 105.1
O=[N+]([O-])c1ccc([C@H](O)O[C@H]2CCc3nccnc32)cc1: 110.6